# Bonds broken and formed, calculated (isolated molecules, 298.15 K, bond dissociation enthalpies in kJ/mol, ±2 kJ/mol)

FC(F)(F)c1ncns1 + [H][H] (hydrogen) → c1ncsn1 + FC(F)F (fluoroform)
Broken: C-C in FC(F)(F)c1ncns1 436.4, H-H in [H][H] (hydrogen) 435.4
Formed: C-H in c1ncsn1 472.3, C-H in FC(F)F (fluoroform) 446.1
ΔH = 871.8 - 918.4 = -46.6 kJ/mol

FC(F)(F)c1ncon1 + [H][H] (hydrogen) → c1ncon1 + FC(F)F (fluoroform)
Broken: C-C in FC(F)(F)c1ncon1 458.3, H-H in [H][H] (hydrogen) 435.4
Formed: C-H in c1ncon1 499.1, C-H in FC(F)F (fluoroform) 446.1
ΔH = 893.7 - 945.2 = -51.5 kJ/mol